Calculated positions (bohr), relaxed molecules. Atoms in the order of the SMILES, hydrogens last

# C#C[C@@H](CC(=O)O)N=O

14
C#C[C@@H](CC(=O)O)N=O
C 0.298 -3.880 4.445
C -0.147 -2.153 3.029
C -0.751 -0.145 1.252
C 1.220 0.066 -0.821
C 0.651 2.239 -2.563
O -1.003 3.765 -2.251
O 2.246 2.293 -4.539
N -3.247 -0.890 -0.005
O -5.045 0.036 1.010
H 0.691 -5.382 5.715
H -1.064 1.646 2.216
H 1.288 -1.676 -1.919
H 3.093 0.346 -0.015
H 1.770 3.732 -5.555

# C=C[C@@H](O/C=C\C(F)F)SC

21
C=C[C@@H](O/C=C\C(F)F)SC
C 4.347 -0.646 2.567
C 3.577 1.712 2.142
C 1.577 2.451 0.297
O 0.835 0.291 -1.097
C -0.727 0.766 -3.076
C -2.082 -1.055 -4.163
C -2.095 -3.697 -3.243
F -1.369 -5.307 -5.121
F -4.489 -4.398 -2.588
S -1.083 3.977 1.851
C -2.216 1.346 3.690
H 5.795 -1.024 3.954
H 3.568 -2.223 1.535
H 4.368 3.279 3.191
H 2.296 3.906 -0.986
H -0.776 2.701 -3.740
H -3.233 -0.618 -5.788
H -0.873 -4.013 -1.622
H -3.803 2.052 4.784
H -2.859 -0.165 2.456
H -0.757 0.659 4.959